Conformers (computed, gas phase, atoms numbered as in the SMILES, hydrogens last, from a machine-learned potential, ±0.1 kcal/mol)

CCCC#N:

conformer  shape              energy above the lowest (kcal/mol)
1          C1-C2-C3-C4 -62°   0.00
2          C1-C2-C3-C4 -180°  0.21

CCc1cc(SCc2ccc(F)cc2OC)c(C(C)=O)cn1:

conformer  shape                                                                                        energy above the lowest (kcal/mol)
1          C1-C2-C3-C4 103°; C4-C5-S6-C7 -103°; C5-S6-C7-C8 49°; S6-C7-C8-C9 -100°; C13-C14-O15-C16 1°  0.00
2          C1-C2-C3-C4 105°; C4-C5-S6-C7 -76°; C5-S6-C7-C8 -35°; S6-C7-C8-C9 104°; C13-C14-O15-C16 2°   0.07
3          C1-C2-C3-C4 106°; C4-C5-S6-C7 -86°; C5-S6-C7-C8 48°; S6-C7-C8-C9 85°; C13-C14-O15-C16 -10°   0.11
4          C1-C2-C3-C4 101°; C4-C5-S6-C7 -110°; C5-S6-C7-C8 51°; S6-C7-C8-C9 -101°; C13-C14-O15-C16 2°  0.31
5          C1-C2-C3-C4 106°; C4-C5-S6-C7 67°; C5-S6-C7-C8 74°; S6-C7-C8-C9 84°; C13-C14-O15-C16 -9°     1.47

CN(C)CC(=O)SCc1ccc(F)cc1:

conformer  shape                                                                                     energy above the lowest (kcal/mol)
1          C1-N2-C4-C5 62°; N2-C4-C5-O6 73°; C4-C5-S7-C8 171°; C5-S7-C8-C9 -81°; S7-C8-C9-C10 101°   0.00
2          C1-N2-C4-C5 69°; N2-C4-C5-O6 11°; C4-C5-S7-C8 -173°; C5-S7-C8-C9 86°; S7-C8-C9-C10 -94°   0.79
3          C1-N2-C4-C5 -73°; N2-C4-C5-O6 83°; C4-C5-S7-C8 177°; C5-S7-C8-C9 -93°; S7-C8-C9-C10 -98°  0.99
4          C1-N2-C4-C5 -65°; N2-C4-C5-O6 0°; C4-C5-S7-C8 180°; C5-S7-C8-C9 180°; S7-C8-C9-C10 90°    1.16
5          C1-N2-C4-C5 61°; N2-C4-C5-O6 67°; C4-C5-S7-C8 179°; C5-S7-C8-C9 -178°; S7-C8-C9-C10 88°   1.35

COC(=O)[C@@H](O)n1nc2ccc(C(=O)O)cc2n1:

conformer  shape                                                                                                                         energy above the lowest (kcal/mol)
1          C1-O2-C3-O4 -4°; O2-C3-C5-O6 173°; C3-C5-O6-H23 20°; C3-C5-N7-N8 136°; C11-C12-C13-O14 -1°; hydrogen bond O6-H···O4 2.11 Å    0.00
2          C1-O2-C3-O4 -4°; O2-C3-C5-O6 174°; C3-C5-O6-H23 20°; C3-C5-N7-N8 -47°; C11-C12-C13-O14 -179°; hydrogen bond O6-H···O4 2.11 Å  0.38
3          C1-O2-C3-O4 2°; O2-C3-C5-O6 -16°; C3-C5-O6-H23 39°; C3-C5-N7-N8 130°; C11-C12-C13-O14 0°                                      2.33

C=C(C)[C@@H](c1ccccc1)N(C)C:

conformer  shape                                                   energy above the lowest (kcal/mol)
1          C1-C2-C4-C5 112°; C2-C4-C5-C6 -90°; C2-C4-N11-C12 174°  0.00
2          C1-C2-C4-C5 -100°; C2-C4-C5-C6 65°; C2-C4-N11-C12 68°   1.13
3          C1-C2-C4-C5 -134°; C2-C4-C5-C6 45°; C2-C4-N11-C12 156°  2.43
4          C1-C2-C4-C5 129°; C2-C4-C5-C6 146°; C2-C4-N11-C12 -57°  3.64

CSC[C@@H](CC#N)OC(C)=O:

conformer  shape                                                                                         energy above the lowest (kcal/mol)
1          C1-S2-C3-C4 76°; S2-C3-C4-C5 71°; C3-C4-C5-C6 -177°; C3-C4-O8-C9 83°; C4-O8-C9-C10 177°       0.00
2          C1-S2-C3-C4 -68°; S2-C3-C4-C5 -176°; C3-C4-C5-C6 -179°; C3-C4-O8-C9 106°; C4-O8-C9-C10 -176°  0.65
3          C1-S2-C3-C4 -79°; S2-C3-C4-C5 -55°; C3-C4-C5-C6 -178°; C3-C4-O8-C9 82°; C4-O8-C9-C10 177°     0.93
4          C1-S2-C3-C4 -75°; S2-C3-C4-C5 173°; C3-C4-C5-C6 -63°; C3-C4-O8-C9 152°; C4-O8-C9-C10 -176°    0.99
5          C1-S2-C3-C4 -174°; S2-C3-C4-C5 65°; C3-C4-C5-C6 57°; C3-C4-O8-C9 160°; C4-O8-C9-C10 180°      1.03